Conformers (computed, gas phase, atoms numbered as in the SMILES, hydrogens last, ±0.1 kcal/mol)

C[C@H](C[S@@](C)=O)OC(=O)CC(=O)O:

conformer,shape,relative energy (kcal/mol)
1,C1-C2-C3-S4 180°; C2-C3-S4-C5 -57°; C1-C2-O7-C8 -136°; C2-O7-C8-O9 13°; O7-C8-C10-C11 14°; hydrogen bond O13-H···O6 1.75 Å,0.00
2,C1-C2-C3-S4 80°; C2-C3-S4-C5 -179°; C1-C2-O7-C8 -160°; C2-O7-C8-O9 6°; O7-C8-C10-C11 84°,2.47
3,C1-C2-C3-S4 -179°; C2-C3-S4-C5 -59°; C1-C2-O7-C8 -132°; C2-O7-C8-O9 8°; O7-C8-C10-C11 -66°,3.17
4,C1-C2-C3-S4 79°; C2-C3-S4-C5 -179°; C1-C2-O7-C8 -159°; C2-O7-C8-O9 -2°; O7-C8-C10-C11 176°; hydrogen bond O13-H···O9 1.75 Å,3.31
5,C1-C2-C3-S4 76°; C2-C3-S4-C5 178°; C1-C2-O7-C8 -157°; C2-O7-C8-O9 -6°; O7-C8-C10-C11 -77°,3.58

C[C@H](C[S@](C)=O)OC(=O)CCC(=O)O:

conformer,shape,relative energy (kcal/mol)
1,C1-C2-C3-S4 -171°; C2-C3-S4-C5 -57°; C1-C2-O7-C8 -86°; C2-O7-C8-O9 3°; O7-C8-C10-C11 29°,0.00
2,C1-C2-C3-S4 85°; C2-C3-S4-C5 72°; C1-C2-O7-C8 -160°; C2-O7-C8-O9 -6°; O7-C8-C10-C11 -27°,0.92
3,C1-C2-C3-S4 66°; C2-C3-S4-C5 172°; C1-C2-O7-C8 -81°; C2-O7-C8-O9 1°; O7-C8-C10-C11 167°,0.94
4,C1-C2-C3-S4 60°; C2-C3-S4-C5 168°; C1-C2-O7-C8 -157°; C2-O7-C8-O9 -2°; O7-C8-C10-C11 -163°,1.07